Computed electron affinities of radicals (isolated molecules, 298.15 K, ±0.02 eV)

| radical | anion | electron affinity (eV) |
| --- | --- | --- |
| C1CNC2C[N]C2C1 | C1CNC2C[N-]C2C1 | 0.862 |
| C1C[N]C2COCNC2C1 | C1C[N-]C2COCNC2C1 | 0.935 |
| C1C[N]C2CNC2C1 | C1C[N-]C2CNC2C1 | 0.936 |
| C1C[N]C2COC2C1 | C1C[N-]C2COC2C1 | 1.000 |
| C1C[N]C2CCOCCC2C1 | C1C[N-]C2CCOCCC2C1 | 1.022 |
| C1C[N]C2COCC2C1 | C1C[N-]C2COCC2C1 | 1.092 |
| C1C[N]C2CCSC2C1 | C1C[N-]C2CCSC2C1 | 1.152 |
| C1CNC2COC[N]C2C1 | C1CNC2COC[N-]C2C1 | 1.388 |